# Conformers (calculated, isolated molecules, atoms numbered as in the SMILES, hydrogens last, ±0.4 kJ/mol)

## CC(=O)O[C@H]1CC[C@H](C(F)(F)F)CC1

| conformer | shape | relative energy (kJ/mol) |
| --- | --- | --- |
| 1 | C1-C2-O4-C5 180°; C2-O4-C5-C6 157°; C7-C8-C9-F10 178°; O4 on C5 equatorial; C9 on C8 equatorial | 0.0 |
| 2 | C1-C2-O4-C5 180°; C2-O4-C5-C6 82°; C7-C8-C9-F10 57°; O4 on C5 axial; C9 on C8 axial | 8.4 |
| 3 | C1-C2-O4-C5 180°; C2-O4-C5-C6 -64°; C7-C8-C9-F10 58°; O4 on C5 equatorial; C9 on C8 equatorial | 10.5 |
| 4 | C1-C2-O4-C5 180°; C2-O4-C5-C6 159°; C7-C8-C9-F10 -178° | 21.8 |
| 5 | C1-C2-O4-C5 180°; C2-O4-C5-C6 162°; C7-C8-C9-F10 -178° | 22.5 |

## CC(=O)O[C@H]1CC[C@@H](F)CC1

| conformer | shape | relative energy (kJ/mol) |
| --- | --- | --- |
| 1 | C1-C2-O4-C5 179°; C2-O4-C5-C6 158°; O4 on C5 equatorial; F9 on C8 axial | 0.0 |
| 2 | C1-C2-O4-C5 -179°; C2-O4-C5-C6 81°; O4 on C5 axial; F9 on C8 equatorial | 1.5 |
| 3 | C1-C2-O4-C5 -180°; C2-O4-C5-C6 158° | 23.5 |
| 4 | C1-C2-O4-C5 179°; C2-O4-C5-C6 162° | 24.0 |
| 5 | C1-C2-O4-C5 178°; C2-O4-C5-C6 164° | 27.8 |

## CC(=O)O[C@H]1CC[C@H](F)CC1

| conformer | shape | relative energy (kJ/mol) |
| --- | --- | --- |
| 1 | C1-C2-O4-C5 179°; C2-O4-C5-C6 157°; O4 on C5 equatorial; F9 on C8 equatorial | 0.0 |
| 2 | C1-C2-O4-C5 -180°; C2-O4-C5-C6 -64°; O4 on C5 equatorial; F9 on C8 equatorial | 10.7 |
| 3 | C1-C2-O4-C5 -179°; C2-O4-C5-C6 77° | 21.8 |
| 4 | C1-C2-O4-C5 180°; C2-O4-C5-C6 81° | 22.2 |
| 5 | C1-C2-O4-C5 178°; C2-O4-C5-C6 160° | 23.8 |